Conformers, computed (gas phase, atoms numbered as in the SMILES, hydrogens last, ±0.4 kJ/mol):

Clc1nsc(OC[C@@H]2CC[C@@H]2/N=C/c2nccs2)n1:

conformer: shape | ΔE (kJ/mol)
1: S4-C5-O6-C7 166°; C5-O6-C7-C8 -136°; O6-C7-C8-C9 166°; C10-C11-N12-C13 141°; N12-C13-C14-N15 -176° | 0.0
2: S4-C5-O6-C7 -169°; C5-O6-C7-C8 137°; O6-C7-C8-C9 43°; C10-C11-N12-C13 125°; N12-C13-C14-N15 -178° | 3.2
3: S4-C5-O6-C7 176°; C5-O6-C7-C8 123°; O6-C7-C8-C9 34°; C10-C11-N12-C13 138°; N12-C13-C14-N15 -174° | 4.0
4: S4-C5-O6-C7 179°; C5-O6-C7-C8 -76°; O6-C7-C8-C9 -151°; C10-C11-N12-C13 131°; N12-C13-C14-N15 179° | 6.0
5: S4-C5-O6-C7 -178°; C5-O6-C7-C8 177°; O6-C7-C8-C9 -70°; C10-C11-N12-C13 130°; N12-C13-C14-N15 179° | 9.9

Clc1nsc(OC[C@@H]2CC[C@H]2/N=C\c2nccs2)n1:

1: S4-C5-O6-C7 165°; C5-O6-C7-C8 -84°; O6-C7-C8-C9 178°; C10-C11-N12-C13 -100°; N12-C13-C14-N15 12° | 0.0
2: S4-C5-O6-C7 -179°; C5-O6-C7-C8 -178°; O6-C7-C8-C9 54°; C10-C11-N12-C13 -85°; N12-C13-C14-N15 6° | 10.1
3: S4-C5-O6-C7 178°; C5-O6-C7-C8 -81°; O6-C7-C8-C9 -66°; C10-C11-N12-C13 -162°; N12-C13-C14-N15 -7° | 10.6
4: S4-C5-O6-C7 177°; C5-O6-C7-C8 -84°; O6-C7-C8-C9 -73°; C10-C11-N12-C13 173°; N12-C13-C14-N15 3° | 11.2
5: S4-C5-O6-C7 179°; C5-O6-C7-C8 178°; O6-C7-C8-C9 -71°; C10-C11-N12-C13 -84°; N12-C13-C14-N15 5° | 11.3

FCc1cccc(Cc2ccc(F)cc2)c1:

1: F1-C2-C3-C4 -163°; C6-C7-C8-C9 61°; C7-C8-C9-C10 55° | 0.0
2: F1-C2-C3-C4 5°; C6-C7-C8-C9 121°; C7-C8-C9-C10 -53° | 0.2
3: F1-C2-C3-C4 65°; C6-C7-C8-C9 -118°; C7-C8-C9-C10 63° | 0.2
4: F1-C2-C3-C4 -169°; C6-C7-C8-C9 45°; C7-C8-C9-C10 -116° | 0.3
5: F1-C2-C3-C4 176°; C6-C7-C8-C9 -71°; C7-C8-C9-C10 110° | 0.6

FC(F)(F)Oc1ccccc1CNc1ccccc1:

1: F1-C2-O5-C6 176°; C2-O5-C6-C7 81°; C10-C11-C12-N13 13°; C11-C12-N13-C14 84°; C12-N13-C14-C15 162° | 0.0
2: F1-C2-O5-C6 55°; C2-O5-C6-C7 79°; C10-C11-C12-N13 6°; C11-C12-N13-C14 85°; C12-N13-C14-C15 163° | 0.0
3: F1-C2-O5-C6 54°; C2-O5-C6-C7 14°; C10-C11-C12-N13 2°; C11-C12-N13-C14 87°; C12-N13-C14-C15 -21° | 2.7
4: F1-C2-O5-C6 -66°; C2-O5-C6-C7 9°; C10-C11-C12-N13 -115°; C11-C12-N13-C14 60°; C12-N13-C14-C15 30° | 3.9

CC(C)C[C@@H](C)C(F)(F)F:

1: C1-C2-C4-C5 58°; C2-C4-C5-C6 59°; C4-C5-C7-F8 177° | 0.0
2: C1-C2-C4-C5 -177°; C2-C4-C5-C6 175°; C4-C5-C7-F8 -174° | 3.5
3: C1-C2-C4-C5 178°; C2-C4-C5-C6 101°; C4-C5-C7-F8 180° | 6.4
4: C1-C2-C4-C5 -57°; C2-C4-C5-C6 101°; C4-C5-C7-F8 -60° | 8.9
5: C1-C2-C4-C5 45°; C2-C4-C5-C6 63°; C4-C5-C7-F8 -65° | 12.7

Cc1cc(C(N)=O)c(C(=O)O)c([P@@](C)CB(O)O)c1Cl:

1: C3-C4-C5-N6 149°; C4-C5-N6-H25 -10°; C4-C8-C9-O10 84°; C8-C9-O11-H27 180°; C8-C12-P13-C14 124°; hydrogen bond N6-H···O10 2.10 Å | 0.0
2: C3-C4-C5-N6 149°; C4-C5-N6-H25 -177°; C4-C8-C9-O10 82°; C8-C9-O11-H27 -177°; C8-C12-P13-C14 129°; hydrogen bond N6-H···O10 2.07 Å | 11.3
3: C3-C4-C5-N6 35°; C4-C5-N6-H25 22°; C4-C8-C9-O10 -114°; C8-C9-O11-H27 -178°; C8-C12-P13-C14 152°; hydrogen bond O18-H···O10 2.07 Å | 13.4
4: C3-C4-C5-N6 146°; C4-C5-N6-H25 -12°; C4-C8-C9-O10 -84°; C8-C9-O11-H27 176°; C8-C12-P13-C14 140° | 14.6
5: C3-C4-C5-N6 27°; C4-C5-N6-H25 171°; C4-C8-C9-O10 88°; C8-C9-O11-H27 175°; C8-C12-P13-C14 -21° | 29.0